# Deprotonation enthalpies, computed (isolated molecules, 298.15 K, ±2 kJ/mol)

## O=[N+]([O-])c1cc(O)on1

ion formed	atom	deprotonation enthalpy (kJ/mol)
O=[N+]([O-])c1cc([O-])on1	O	1306

## O=[N+]([O-])c1cc(S)no1

ion formed	atom	deprotonation enthalpy (kJ/mol)
O=[N+]([O-])c1cc([S-])no1	S	1339